# Calculated binding of pairs of molecules (gas phase, best geometry found, against the relaxed molecules far apart, from a machine-learned potential, ±0.1 kcal/mol)

pair: energy gained on contact (kcal/mol); closest contact
NCCC(O)O with C=C (ethylene): 0.6; H···C 2.49 Å
C[S@@](=O)CC=S with CS (methanethiol): 5.4; O···H 2.42 Å
C1CO1 (ethylene oxide) with C[N+](=O)[O-] (nitromethane): 6.5; O···H 2.42 Å
C=C(O)CS with CC(=O)O (acetic acid): 9.9; H···O 1.83 Å